# Calculated bond lengths and angles (isolated molecules, atoms numbered as in the SMILES, hydrogens last)

## C[C@H](CP(C)C)[C@H]1CCNC1

bond	length (Å)
C1-C2	1.526
C2-C3	1.532
C3-P4	1.847
P4-C5	1.838
P4-C6	1.837
C2-C7	1.527
C7-C8	1.543
C8-C9	1.548
C9-N10	1.468
N10-C11	1.461
C11-C7	1.536

angle	value (degrees)
C1-C2-C3	110.7
C1-C2-C7	111.1
C3-C2-C7	110.9
C2-C3-P4	114.1
C3-P4-C5	99.0
C3-P4-C6	98.4
C5-P4-C6	98.8
C2-C7-C8	114.5
C2-C7-C11	114.4
C8-C7-C11	102.6
C7-C8-C9	105.0
C8-C9-N10	107.6
C9-N10-C11	104.1
N10-C11-C7	106.6

## C[C@H](CP(C)C)[C@@H]1CCNC1

bond	length (Å)
C1-C2	1.525
C2-C3	1.535
C3-P4	1.846
P4-C5	1.839
P4-C6	1.837
C2-C7	1.533
C7-C8	1.549
C8-C9	1.528
C9-N10	1.461
N10-C11	1.461
C11-C7	1.537

angle	value (degrees)
C1-C2-C3	110.4
C1-C2-C7	111.0
C3-C2-C7	113.4
C2-C3-P4	112.4
C3-P4-C5	98.9
C3-P4-C6	98.7
C5-P4-C6	98.7
C2-C7-C8	114.4
C2-C7-C11	114.8
C8-C7-C11	103.9
C7-C8-C9	104.6
C8-C9-N10	102.2
C9-N10-C11	104.2
N10-C11-C7	103.2

## C[C@H](CP(C)C)OB(O)CO/C=C/[C@@]1(N)C[C@H](O)C1

bond	length (Å)
C1-C2	1.514
C2-C3	1.519
C3-P4	1.847
P4-C5	1.836
P4-C6	1.838
C2-O7	1.438
O7-B8	1.351
B8-O9	1.360
B8-C10	1.583
C10-O11	1.428
O11-C12	1.359
C12=C13	1.334
C13-C14	1.506
C14-N15	1.451
C14-C16	1.554
C16-C17	1.529
C17-O18	1.409
C17-C19	1.541
C19-C14	1.554

angle	value (degrees)
C1-C2-C3	113.3
C1-C2-O7	109.0
C3-C2-O7	106.6
C2-C3-P4	114.0
C3-P4-C5	97.9
C3-P4-C6	99.3
C5-P4-C6	98.9
C2-O7-B8	120.7
O7-B8-O9	121.6
O7-B8-C10	117.9
O9-B8-C10	120.5
B8-C10-O11	107.7
C10-O11-C12	116.9
O11-C12-C13	127.4

## C[C@H](CP(C)C)OB(O)CO/C=C\[C@@]1(N)C[C@H](O)C1

bond	length (Å)
C1-C2	1.514
C2-C3	1.524
C3-P4	1.847
P4-C5	1.839
P4-C6	1.836
C2-O7	1.423
O7-B8	1.365
B8-O9	1.343
B8-C10	1.602
C10-O11	1.438
O11-C12	1.359
C12=C13	1.335
C13-C14	1.492
C14-N15	1.462
C14-C16	1.554
C16-C17	1.542
C17-O18	1.422
C17-C19	1.534
C19-C14	1.565

angle	value (degrees)
C1-C2-C3	112.6
C1-C2-O7	107.5
C3-C2-O7	108.8
C2-C3-P4	114.0
C3-P4-C5	99.1
C3-P4-C6	98.1
C5-P4-C6	98.8
C2-O7-B8	122.5
O7-B8-O9	116.7
O7-B8-C10	120.9
O9-B8-C10	122.4
B8-C10-O11	112.5
C10-O11-C12	113.3
O11-C12-C13	124.5